Effects of one substituent, computed (gas phase, 298.15 K, ±0.6 kcal/mol)

**Bond dissociation enthalpy**

substituent: molecule | product | bond dissociation enthalpy (kcal/mol)
- cyano: CC(=O)OC(C#N)CCCl | CC(=O)O[C](C#N)CCCl + [H] | 93.2
- amino: CC(=O)OC(N)CCCl | CC(=O)O[C](N)CCCl + [H] | 97.8
- hydroxy: CC(=O)OC(O)CCCl | CC(=O)O[C](O)CCCl + [H] | 98.1
- H: CC(=O)OCCCCl | CC(=O)O[CH]CCCl + [H] | 98.5
- cyclopropyl: CC(=O)OC(CCCl)C1CC1 | CC(=O)O[C](CCCl)C1CC1 + [H] | 98.8
- propargyl: C#CCC(CCCl)OC(C)=O | C#CC[C](CCCl)OC(C)=O + [H] | 100.6

**Proton affinity**

substituent: molecule | product | proton affinity (kcal/mol)
- cyano: N#Cc1cccc(C(=O)OCc2ccccc2)c1 | N#Cc1cccc(C(=[OH+])OCc2ccccc2)c1 | 197.9
- formyl: O=Cc1cccc(C(=O)OCc2ccccc2)c1 | O=Cc1cccc(C(=[OH+])OCc2ccccc2)c1 | 204.4
- mercapto: O=C(OCc1ccccc1)c1cccc(S)c1 | [OH+]=C(OCc1ccccc1)c1cccc(S)c1 | 205.1
- chloro: O=C(OCc1ccccc1)c1cccc(Cl)c1 | [OH+]=C(OCc1ccccc1)c1cccc(Cl)c1 | 205.1
- ethynyl: C#Cc1cccc(C(=O)OCc2ccccc2)c1 | C#Cc1cccc(C(=[OH+])OCc2ccccc2)c1 | 207.0
- hydroxy: O=C(OCc1ccccc1)c1cccc(O)c1 | Oc1cccc(C(=[OH+])OCc2ccccc2)c1 | 208.3
- H: O=C(OCc1ccccc1)c1ccccc1 | [OH+]=C(OCc1ccccc1)c1ccccc1 | 208.3
- vinyl: C=Cc1cccc(C(=O)OCc2ccccc2)c1 | C=Cc1cccc(C(=[OH+])OCc2ccccc2)c1 | 208.7
- methylthio: CSc1cccc(C(=O)OCc2ccccc2)c1 | CSc1cccc(C(=[OH+])OCc2ccccc2)c1 | 208.7
- methoxy: COc1cccc(C(=O)OCc2ccccc2)c1 | COc1cccc(C(=[OH+])OCc2ccccc2)c1 | 209.4
- amino: Nc1cccc(C(=O)OCc2ccccc2)c1 | Nc1cccc(C(=[OH+])OCc2ccccc2)c1 | 210.9
- aminomethyl: NCc1cccc(C(=O)OCc2ccccc2)c1 | NCc1cccc(C(=[OH+])OCc2ccccc2)c1 | 211.3